Conformers, computed (gas phase, atoms numbered as in the SMILES, hydrogens last, ±0.4 kJ/mol):

CO/C=C(\C)CCO

conformer: shape | energy above the lowest (kJ/mol)
1: C1-O2-C3-C4 -164°; C3-C4-C6-C7 106°; C4-C6-C7-O8 -62°; C6-C7-O8-H20 45° | 0.00
2: C1-O2-C3-C4 162°; C3-C4-C6-C7 -111°; C4-C6-C7-O8 -178°; C6-C7-O8-H20 179° | 8.21
3: C1-O2-C3-C4 162°; C3-C4-C6-C7 -112°; C4-C6-C7-O8 -177°; C6-C7-O8-H20 -62° | 8.28
4: C1-O2-C3-C4 -157°; C3-C4-C6-C7 109°; C4-C6-C7-O8 70°; C6-C7-O8-H20 179° | 10.88

CC/C(=N/C1CCCC1)[C@@]1(NO)CCCC[C@]1(OCN)C(F)(F)F

1: C1-C2-C3-N4 11°; C3-N4-C5-C6 -110°; C2-C3-C10-N11 -150°; C3-C10-N11-O12 68°; C10-N11-O12-H40 -114°; C3 on C10 equatorial; N11 on C10 axial; O18 on C17 axial; C21 on C17 equatorial | 0.00
2: C1-C2-C3-N4 62°; C3-N4-C5-C6 -130°; C2-C3-C10-N11 14°; C3-C10-N11-O12 70°; C10-N11-O12-H40 -121°; C3 on C10 equatorial; N11 on C10 axial; O18 on C17 axial; C21 on C17 equatorial | 5.82
3: C1-C2-C3-N4 1°; C3-N4-C5-C6 -132°; C2-C3-C10-N11 16°; C3-C10-N11-O12 -57°; C10-N11-O12-H40 -117°; C3 on C10 equatorial; N11 on C10 axial; O18 on C17 axial; C21 on C17 equatorial | 7.79
4: C1-C2-C3-N4 9°; C3-N4-C5-C6 155°; C2-C3-C10-N11 150°; C3-C10-N11-O12 -43°; C10-N11-O12-H40 -93°; C3 on C10 axial; N11 on C10 equatorial; O18 on C17 equatorial; C21 on C17 axial | 29.19